## Electron affinities of radicals (computed, gas phase, 298.15 K, ±0.5 kcal/mol)

| radical | anion | electron affinity (kcal/mol) |
| --- | --- | --- |
| [CH2]C(=O)OC(C)Cc1ccc(OC)cc1 | [CH2-]C(=O)OC(C)Cc1ccc(OC)cc1 | 44.3 |
| C=Cc1cc(C[NH])no1 | C=Cc1cc(C[NH-])no1 | 28.8 |